**Calculated electron affinities of radicals (isolated molecules, 298.15 K, from a machine-learned potential, ±0.5 kcal/mol)**

radical,anion,electron affinity (kcal/mol)
C#CC1=CCC[C]1C(N)=O,C#CC1=CCC[C-]1C(N)=O,32.7
COC(=O)C1CCCC([O])O1,COC(=O)C1CCCC([O-])O1,60.8
C#CC1=CCCC1C([NH])=O,C#CC1=CCCC1C([NH-])=O,68.3
[C]#CC1=CCCC1C(N)=O,[C-]#CC1=CCCC1C(N)=O,80.3